## Acidities of CC(C)c1cccc(N)c1 (calculated, gas phase, 298.15 K, machine-learned potential, ±0.02 eV)

| ion formed | atom | deprotonation enthalpy (eV) |
| --- | --- | --- |
| CC(C)c1cccc([NH-])c1 | N | 15.905 |